Calculated positions (Å) and forces (eV/Å, ±0.009), one bond to hydrogen stretched or pressed. Atoms in the order of the SMILES, hydrogens last

molecule                       bond    relaxed length (Å)  length (Å)  force on H, away from its neighbour (eV/Å)  energy above the relaxed shape (eV)
C=CCC[C@@H](C=O)P(C)C          C5–H18  1.10                1.01        3.64                                        0.15
C#CC[C@@H]1CC[C@@H]1Oc1ccccc1  C7–H23  1.09                1.00        3.66                                        0.15

C=CCC[C@@H](C=O)P(C)C

atom x y z Fx Fy Fz
C1 0.23 -2.70 -2.20 0.02 -0.03 0.05
C2 1.14 -2.06 -1.47 0.00 -0.01 0.00
C3 1.59 -0.65 -1.72 0.03 -0.01 0.01
C4 1.27 0.29 -0.55 0.04 0.01 0.10
C5 -0.22 0.32 -0.23 1.83 0.07 2.90
C6 -0.67 -0.80 0.65 0.06 0.02 0.08
O7 0.00 -1.28 1.53 -0.02 -0.02 0.01
P8 -0.66 1.97 0.55 0.04 0.01 0.04
C9 0.30 1.86 2.12 0.00 0.04 0.00
C10 -2.34 1.65 1.22 -0.02 -0.01 0.02
H11 -0.23 -2.23 -3.06 -0.02 0.02 -0.03
H12 -0.07 -3.71 -1.97 0.00 0.02 -0.01
H13 1.57 -2.56 -0.61 -0.01 0.01 -0.01
H14 1.12 -0.28 -2.63 -0.01 0.00 -0.02
H15 2.67 -0.64 -1.88 -0.03 0.00 0.00
H16 1.80 -0.04 0.35 0.01 0.01 -0.02
H17 1.63 1.29 -0.80 0.00 -0.01 0.00
H18 -0.76 0.29 -1.08 -1.94 -0.09 -3.08
H19 -1.71 -1.14 0.50 0.00 0.00 -0.01
H20 -0.03 2.68 2.76 0.01 -0.01 -0.01
H21 1.36 2.00 1.92 0.00 0.00 0.00
H22 0.15 0.92 2.64 -0.01 -0.01 0.00
H23 -3.03 1.42 0.40 0.00 0.00 0.01
H24 -2.37 0.84 1.95 0.00 0.01 -0.01
H25 -2.69 2.56 1.69 0.00 -0.02 -0.01

C#CC[C@@H]1CC[C@@H]1Oc1ccccc1

atom x y z Fx Fy Fz
C1 -2.95 2.52 2.10 -0.02 0.01 0.01
C2 -1.98 2.00 1.62 0.00 -0.01 0.00
C3 -0.81 1.32 1.05 0.00 -0.01 0.01
C4 -0.81 -0.16 1.39 0.01 0.06 0.04
C5 -0.49 -0.45 2.88 0.00 0.00 -0.02
C6 0.99 -0.65 2.50 -0.02 0.07 0.00
C7 0.54 -0.85 1.05 0.39 3.37 0.82
O8 1.39 -0.24 0.11 0.04 0.07 -0.07
C9 1.06 -0.37 -1.21 0.06 0.02 0.02
C10 -0.08 -1.01 -1.67 -0.01 -0.01 0.02
C11 -0.32 -1.08 -3.04 0.01 0.02 -0.01
C12 0.56 -0.52 -3.95 -0.03 -0.02 0.00
C13 1.71 0.12 -3.48 0.04 0.03 0.00
C14 1.96 0.20 -2.12 -0.04 -0.03 0.00
H15 -3.80 2.99 2.52 0.01 -0.01 0.00
H16 -0.80 1.45 -0.03 0.00 0.00 0.00
H17 0.10 1.80 1.43 0.00 0.00 0.00
H18 -1.71 -0.63 0.99 0.01 -0.01 0.00
H19 -0.96 -1.37 3.23 0.00 0.00 0.00
H20 -0.72 0.36 3.58 -0.01 0.00 0.01
H21 1.54 -1.46 2.96 0.01 -0.01 0.01
H22 1.56 0.27 2.59 0.00 -0.01 0.01
H23 0.41 -1.82 0.83 -0.46 -3.53 -0.83
H24 -0.79 -1.45 -0.98 0.01 0.00 0.00
H25 -1.22 -1.57 -3.40 -0.01 0.00 -0.01
H26 0.37 -0.57 -5.01 0.00 0.00 0.00
H27 2.41 0.57 -4.17 -0.01 -0.01 0.01
H28 2.84 0.69 -1.73 0.00 0.00 0.00